**Geometry and vibrations (calculated, isolated molecules, Å, at the energy minimum)**

C=Cc1ccccc1C(N)=O, C9H9NO:

Vibrational wavenumbers, cm⁻¹: 50, 105, 119, 176, 233, 264, 311, 348, 375, 419, 482, 536, 578, 591, 621, 664, 724, 747, 786, 808, 820, 902, 943, 982, 1008, 1027, 1042, 1072, 1096, 1108, 1162, 1178, 1225, 1302, 1317, 1331, 1383, 1451, 1485, 1517, 1611, 1627, 1648, 1676, 1748, 3148, 3175, 3184, 3195, 3205, 3215, 3243, 3598, 3737
Zero-point energy: 100.5 kcal/mol
Entropy at 298.15 K (vibrations below 60 cm^-1 counted as 60): 407.9 J/(mol K)
Rotational constants (GHz): 1.382, 1.179, 0.660

20
C=Cc1ccccc1C(N)=O
H -0.628 -2.449 -1.547
C -0.421 -2.561 0.594
O 0.165 -0.671 -3.095
H -0.695 -3.604 0.654
H -0.094 -2.344 2.706
H 0.589 0.016 2.539
C 0.428 2.465 1.309
H -0.867 1.803 -1.441
H 1.374 1.849 -0.449
C -0.046 -0.572 -0.732
C 0.302 0.149 0.423
C 0.747 1.556 0.384
H 0.812 3.473 1.251
C -0.389 -1.921 -0.635
H -0.646 1.655 -3.152
C -0.089 -1.852 1.743
N -0.497 1.300 -2.225
C 0.280 -0.519 1.652
H -0.223 2.223 2.138
C -0.103 0.003 -2.117

O[C@H](Br)/C=C/c1ccncc1, C8H8BrNO:

Vibrational wavenumbers, cm⁻¹: 19, 53, 89, 123, 223, 242, 278, 292, 382, 384, 435, 511, 542, 639, 676, 684, 749, 814, 869, 879, 886, 971, 978, 999, 1004, 1009, 1091, 1108, 1155, 1203, 1235, 1246, 1254, 1267, 1329, 1341, 1371, 1442, 1454, 1532, 1602, 1644, 1706, 3092, 3173, 3175, 3185, 3192, 3194, 3203, 3837
Zero-point energy: 91.2 kcal/mol
Entropy at 298.15 K (vibrations below 60 cm^-1 counted as 60): 432.3 J/(mol K)
Rotational constants (GHz): 2.322, 0.280, 0.257

19
O[C@H](Br)/C=C/c1ccncc1
C -2.106 -1.305 -1.724
C 1.597 0.438 -0.124
C 0.430 0.355 0.521
H 3.345 1.986 2.052
Br 3.288 2.608 -0.781
H 3.679 0.480 0.390
H -2.240 -1.610 -2.754
H 1.738 0.014 -1.110
O 2.545 1.576 1.715
N -3.129 -1.562 -0.901
C -2.981 -1.180 0.368
H -0.159 -0.497 -2.066
H 0.356 0.781 1.513
H -3.814 -1.388 1.027
C -1.843 -0.552 0.859
C -0.930 -0.684 -1.333
H -1.787 -0.268 1.901
C -0.775 -0.296 -0.000
C 2.790 1.104 0.447